A distorted molecule: calculated positions (Å), displacements from the relaxed shape (Å), forces (eV/Å, ±0.009) and work on the way back, half of force times distance (eV); atoms in the order of the SMILES, hydrogens last

COC(=O)BCc1ccc(C)cc1

26
positions, displacements, forces, work
C 1.575 -3.147 -2.769 0.031 -0.047 0.063 -5.539 1.422 -0.853 0.146
O 1.821 -2.362 -1.617 -0.048 0.022 0.020 3.045 -1.081 -2.722 0.112
C 0.844 -2.246 -0.828 0.000 -0.007 -0.057 -2.601 1.400 4.048 0.120
O -0.273 -2.731 -0.969 -0.009 -0.062 0.042 0.777 0.172 -0.329 0.016
B 1.354 -1.444 0.531 0.060 0.065 -0.055 -5.646 -2.685 0.335 0.266
C 0.249 -1.472 1.735 -0.053 0.003 -0.035 1.456 -1.134 0.508 0.049
C -0.204 -0.135 1.272 -0.016 -0.026 -0.033 1.239 1.533 2.374 0.069
C 0.420 1.070 1.765 -0.023 0.010 0.014 -0.431 -0.541 -0.640 0.002
C -0.011 2.318 1.366 -0.021 0.012 0.041 -2.252 -3.483 -2.156 0.041
C -1.074 2.446 0.387 -0.023 0.018 -0.038 0.798 -3.364 1.690 0.072
C -1.558 3.722 0.051 -0.021 -0.059 0.059 1.391 4.676 -2.078 0.214
C -1.699 1.287 -0.112 -0.044 0.023 -0.067 2.976 -1.120 3.346 0.190
C -1.263 0.014 0.474 -0.037 0.003 0.096 -2.552 1.177 -4.240 0.155
H 1.110 -4.123 -2.555 -0.061 -0.031 0.036 0.549 0.446 0.175 0.021
H 0.707 -2.543 -3.382 -0.076 0.025 0.015 1.999 -1.574 1.281 0.086
H 2.382 -3.177 -3.381 -0.086 -0.015 0.016 2.624 -0.170 -1.261 0.122
H 2.325 -1.052 0.742 -0.020 -0.091 0.111 3.487 1.678 0.270 0.096
H -0.575 -2.258 1.695 -0.077 -0.052 -0.037 1.310 1.111 0.008 0.079
H 0.773 -1.389 2.749 0.036 0.013 -0.012 -1.028 -0.253 -1.315 0.012
H 1.243 0.970 2.450 -0.025 -0.013 0.004 0.239 0.034 0.193 0.003
H 0.497 3.128 1.673 -0.005 -0.070 -0.019 1.414 2.877 1.111 0.115
H -2.005 3.686 -0.941 0.061 -0.036 0.016 -0.575 0.187 0.146 0.020
H -2.205 4.218 0.780 0.019 0.020 0.050 -0.030 -0.314 -0.148 0.007
H -0.658 4.477 -0.132 0.053 -0.003 -0.014 -1.661 -1.340 0.591 0.046
H -2.432 1.268 -0.855 0.036 -0.067 -0.099 -1.087 0.263 -0.859 -0.014
H -1.718 -0.862 0.000 -0.028 0.023 0.012 0.098 0.082 0.527 -0.003

Sum of the work: 2.042 eV. Energy above the relaxed shape: 2.085 eV